# Calculated enthalpies of isomers of C11H13NO3 (isolated molecules, 298.15 K, machine-learned potential, ±3 kJ/mol)

isomer                             ΔH relative to the lowest isomer listed (kJ/mol)
COC(=O)[C@@H](C)NC(=O)c1ccccc1     0.0
CCC(=O)OC(=O)Cc1ccc(N)cc1          1.8
O=CN(CCC(=O)O)Cc1ccccc1            3.4
COC(=O)CC(=O)NCc1ccccc1            10.6
COCNC(=O)c1cccc(C(C)=O)c1          67.3
O=C(Oc1cccnc1)[C@@H]1CCC[C@@H]1O   78.6
CC(=O)N[C@@H](C=O)COc1ccccc1       91.5
COc1ccc(C(O)(O)CCC#N)cc1           109.1
COC[C@@H]1C(=O)N[C@H]1Oc1ccccc1    178.0
COC(=O)[C@@H]1N[C@H]1c1ccc(OC)cc1  189.7
C=C[C@@H](OC/C=C/c1ccco1)C(N)=O    234.9
C=CCCOCc1ccc([N+](=O)[O-])cc1      433.8